**Bonds broken and formed, computed (gas phase, 298.15 K, bond dissociation enthalpies in kcal/mol, ±0.7 kcal/mol)**

COC(=O)c1c[nH]c2cc(C(C)(C)C)ccc12 + BrBr (bromine) → COC(=O)c1c[nH]c2cc(Br)ccc12 + CC(C)(C)Br
Broken: C-C in COC(=O)c1c[nH]c2cc(C(C)(C)C)ccc12 98.6, Br-Br in BrBr (bromine) 46.0
Formed: C-Br in COC(=O)c1c[nH]c2cc(Br)ccc12 82.4, C-Br in CC(C)(C)Br 71.1
ΔH = 144.6 - 153.5 = -8.9 kcal/mol

COC(=O)c1c[nH]c2cc(C(C)C)ccc12 + BrBr (bromine) → CC(C)Br + COC(=O)c1c[nH]c2cc(Br)ccc12
Broken: C-C in COC(=O)c1c[nH]c2cc(C(C)C)ccc12 100.9, Br-Br in BrBr (bromine) 46.0
Formed: C-Br in CC(C)Br 71.2, C-Br in COC(=O)c1c[nH]c2cc(Br)ccc12 82.4
ΔH = 146.9 - 153.6 = -6.7 kcal/mol